Enthalpies of isomers, calculated (isolated molecules, 298.15 K):

C15H22BN3O2S2 (±0.014 eV)

isomer	ΔH relative to the lowest isomer listed (eV)
C#C[C@H]1CNC[C@H](B(O)O)[C@H](NCc2nc3c(s2)CCCS3)C1	0.373
C#C[C@H]1CNC[C@@H](B(O)O)[C@@H](NCc2nc3c(s2)CCCS3)C1	0.204
C#C[C@H]1CNC[C@H](B(O)O)[C@@H](NCc2nc3c(s2)CCCS3)C1	0.071
C#C[C@H]1CNC[C@@H](B(O)O)[C@H](NCc2nc3c(s2)CCCS3)C1	0.000

C11H20N5O3PS (±0.013 eV)

isomer	ΔH relative to the lowest isomer listed (eV)
CNc1snnc1[P@](C)[C@H](NC(=O)N[C@H]1CCOC1)OC	0.090
CNc1snnc1[P@](C)[C@@H](NC(=O)N[C@H]1CCOC1)OC	0.041
CNc1snnc1[P@](C)[C@H](NC(=O)N[C@@H]1CCOC1)OC	0.016
CNc1snnc1[P@](C)[C@@H](NC(=O)N[C@@H]1CCOC1)OC	0.000

C15H20S (±0.011 eV)

isomer	ΔH relative to the lowest isomer listed (eV)
c1ccc(CS[C@@]23CCC[C@H]2CCC3)cc1	0.418
c1ccc(CS[C@@]23CCC[C@@H]2CCC3)cc1	0.000

C13H18N2Si (±0.03 eV)

isomer	ΔH relative to the lowest isomer listed (eV)
C[Si](C)(C)c1ccc2c(NN)cccc2c1	0.332
C/N=C(\C[Si](C)(C)C)c1ccc(C#N)cc1	0.255
C[Si](C)(C)c1cc(Cc2ccccc2)n[nH]1	0.000

C7H9F2NO (±0.009 eV)

isomer	ΔH relative to the lowest isomer listed (eV)
N#C[C@H]1OCCC[C@@H]1C(F)F	0.027
N#C[C@H]1OCCC[C@H]1C(F)F	0.000

C4H5N3O2 (±0.008 eV)

isomer	ΔH relative to the lowest isomer listed (eV)
N#C/C=N/OC(=O)CN	0.021
N#C/C=N\OC(=O)CN	0.000

C9H10N2O (±0.01 eV)

isomer	ΔH relative to the lowest isomer listed (eV)
C=C[C@H](CC#N)OC/C=C/C#N	0.038
C=C[C@H](CC#N)OC/C=C\C#N	0.000

C7H9NO5 (±0.01 eV)

isomer	ΔH relative to the lowest isomer listed (eV)
COC(=O)[C@H]1C[C@H](C(N)=O)C(=O)O1	0.010
COC(=O)[C@H]1C[C@@H](C(N)=O)C(=O)O1	0.000